Bonds broken and formed, calculated (gas phase, 298.15 K, bond dissociation enthalpies in kJ/mol, machine-learned potential, ±2 kJ/mol)

C#CCCOS(C)(=O)=O + [H][H] -> CS(=O)(=O)O + C#CCC
Broken: O-C in C#CCCOS(C)(=O)=O 369.0, H-H in [H][H] 435.4
Formed: O-H in CS(=O)(=O)O 452.1, C-H in C#CCC 428.2
ΔH = 804.4 - 880.3 = -75.9 kJ/mol